Geometry (computed, isolated molecules, Å, at the energy minimum)

27
C10H15OP
C 0.5428 1.4364 -0.6602
C -2.7321 -0.6484 0.9621
H -3.1571 0.3311 1.1600
H 0.5948 2.5292 -0.7085
H 3.2605 0.9101 0.6375
H 3.0086 -1.3456 -1.5455
C -3.1788 -1.7752 1.7770
H 1.9121 -1.1352 -0.1627
O -3.6694 -1.5925 0.4442
H 3.3693 2.4725 -0.2042
H 4.3652 1.1198 -0.7306
C -0.3751 0.0474 1.1910
H -1.0909 -1.6932 0.1773
C -1.3726 -0.6399 0.3034
H -3.9124 -1.6206 2.5571
C -1.4616 0.0076 -1.0490
H -0.3673 -0.2417 2.2359
H 1.1384 1.4600 1.4682
H -2.2709 -0.3235 -1.6882
P 2.1046 0.8895 -1.5516
C -0.6220 0.9551 -1.4686
C 0.4617 0.9949 0.7623
C 2.0624 -0.9137 -1.2201
H 1.2630 -1.3721 -1.8007
C 3.3876 1.3902 -0.3327
H -2.5178 -2.6242 1.9033
H -0.7429 1.3821 -2.4567

Structure: CP(C)[C@H]1C=C[C@H]([C@@H]2CO2)C=C1